Enthalpies of isomers, calculated (gas phase, 298.15 K)

C10H17NO3 (±1 kJ/mol):

isomer                                 enthalpy above the lowest of these (kJ/mol)
NC[C@@]1(C(=O)O)CO[C@H]2CCC[C@H]2C1    0
NC[C@@]1(C(=O)O)CO[C@H]2CCC[C@@H]2C1   0
NC[C@@]1(C(=O)O)CO[C@@H]2CCC[C@@H]2C1  5
NC[C@@]1(C(=O)O)CO[C@@H]2CCC[C@H]2C1   5

C12H16N2OS (±1.1 kJ/mol):

isomer                                   enthalpy above the lowest of these (kJ/mol)
c1cncc(NC[C@@H]2C[C@H]3SCC[C@H]3O2)c1    0
c1cncc(NC[C@@H]2C[C@@H]3SCC[C@@H]3O2)c1  2
c1cncc(NC[C@@H]2C[C@@H]3SCC[C@H]3O2)c1   49
c1cncc(NC[C@@H]2C[C@H]3SCC[C@@H]3O2)c1   49

C7H11NO2S (±0.9 kJ/mol):

isomer                            enthalpy above the lowest of these (kJ/mol)
CS(=O)(=O)[C@@H]1CC[C@@H](C#N)C1  0
CS(=O)(=O)[C@@H]1CC[C@H](C#N)C1   3

C13H24N2O5S2 (±1.3 kJ/mol):

isomer                                                        enthalpy above the lowest of these (kJ/mol)
CCCO[C@@H]1C[C@@H]([C@@](C[C@@H]2CCO2)(C(N)=O)S(N)(=O)=O)CS1  0
CCCO[C@@H]1C[C@@H]([C@](C[C@H]2CCO2)(C(N)=O)S(N)(=O)=O)CS1    7
CCCO[C@@H]1C[C@H]([C@@](C[C@H]2CCO2)(C(N)=O)S(N)(=O)=O)CS1    11
CCCO[C@@H]1C[C@H]([C@@](C[C@@H]2CCO2)(C(N)=O)S(N)(=O)=O)CS1   22

C10H11NO3 (±1 kJ/mol):

isomer                    enthalpy above the lowest of these (kJ/mol)
COc1ccc(/C=N/OC(C)=O)cc1  0
COc1ccc(/C=N\OC(C)=O)cc1  7

C9H6N6OS (±3 kJ/mol):

isomer                       enthalpy above the lowest of these (kJ/mol)
O=C(Nc1ccsc1)n1nnc2nccnc21   0
O=C(Cn1cnnn1)c1cccc2nnsc12   102
CN(C)c1nnsc1C#Cc1nnc(C#N)o1  329